## Interaction energies of CC#CO and fluorobenzene, Fc1ccccc1, C···C (computed, isolated molecules, molecules kept rigid in the shapes that they have in contact, zero with the same shapes far apart, from a machine-learned potential, ±0.4 kJ/mol)

distance (Å): interaction energy (kJ/mol)
2.88: -9.7
3.08: -20.7
3.28: -23.3
3.48: -22.0
3.68: -19.2
3.98: -14.6
4.28: -10.7
4.78: -6.2
5.28: -3.7
6.28: -1.5
7.28: -0.7
9.28: -0.2